Enthalpies of isomers of C9H13F3O (calculated, gas phase, 298.15 K, from a machine-learned potential, ±0.01 eV)

isomer: ΔH relative to the lowest isomer listed (eV)
FC(F)(F)OC1C[C@@H]2CCC[C@H]2C1: 0.385
FC(F)(F)O[C@H]1C[C@H]2CCC[C@H]2C1: 0.022
FC(F)(F)O[C@@H]1C[C@H]2CCC[C@H]2C1: 0.000